Reaction enthalpies from bond strengths, computed (gas phase, 298.15 K, bond dissociation enthalpies in kcal/mol, ±0.5 kcal/mol):

CCC(C)CCN + BrBr → CCC(C)(Br)CCN + Br
Broken: C-H in CCC(C)CCN 96.3, Br-Br in BrBr 46.0
Formed: C-Br in CCC(C)(Br)CCN 70.5, H-Br in Br 87.2
ΔH = 142.3 - 157.7 = -15.4 kcal/mol